Reaction enthalpies from bond strengths (computed, gas phase, 298.15 K, bond dissociation enthalpies in kcal/mol, from a machine-learned potential, ±0.6 kcal/mol):

c1nnc2c(n1)C1NCCCC1SC2 + CCl (chloromethane) → C (methane) + ClC1CNC2c3ncnnc3CSC2C1: ΔH -6.7 kcal/mol
  broken: H-C in c1nnc2c(n1)C1NCCCC1SC2 100.5, C-Cl in CCl (chloromethane) 83.6
  formed: H-C in C (methane) 104.7, C-Cl in ClC1CNC2c3ncnnc3CSC2C1 86.1